Electron affinities of radicals, calculated (gas phase, 298.15 K, machine-learned potential, ±0.02 eV)

radical	anion	electron affinity (eV)
[CH2]S(=O)C=CC(C)=O	[CH2-]S(=O)C=CC(C)=O	2.257
[CH2]C(=O)C=CS(C)=O	[CH2-]C(=O)C=CS(C)=O	2.431
NC1NC([S])CCS1	NC1NC([S-])CCS1	2.480
NCC([O])CO[N+](=O)[O-]	NCC([O-])CO[N+](=O)[O-]	2.734
O=C([N]CF)NCCO	O=C([N-]CF)NCCO	3.100
O=C([N]CCO)NCF	O=C([N-]CCO)NCF	3.170